Distorted molecules: computed positions (Å) and forces (eV/Å, ±0.009); atoms in the order of the SMILES, hydrogens last

# COCCC#CCF

Energy above the relaxed shape: 5.737 eV

17
positions, forces
C 2.563 -2.081 0.958 -0.480 1.810 2.595
O 2.210 -0.653 0.722 2.748 -2.220 1.298
C 0.962 -0.553 0.271 -2.002 4.626 11.910
C 0.658 0.854 0.174 -4.445 3.227 1.758
C -0.774 1.168 -0.309 13.799 -3.066 4.665
C -1.820 1.322 -0.645 -16.152 3.050 -4.648
C -3.472 1.555 -1.164 13.547 1.083 -6.996
F -3.868 0.457 -1.479 -4.055 -8.342 -1.324
H 1.812 -2.536 1.758 1.397 0.866 -1.801
H 3.611 -2.077 1.441 -1.669 -0.179 -1.286
H 2.434 -2.482 -0.022 0.444 -1.184 -0.284
H 0.075 -0.856 1.168 2.269 -0.068 -1.854
H 0.697 -1.059 -0.422 -2.690 -6.344 -9.151
H 1.187 1.235 -0.613 2.270 1.790 -1.339
H 0.669 1.432 1.222 0.879 -1.297 -2.505
H -3.927 2.064 -0.584 -5.939 5.896 7.981
H -3.333 2.108 -2.132 0.076 0.353 0.979

# C#CCC(CCC(C)=O)(OC)OC

Energy above the relaxed shape: 0.609 eV

29
positions, forces
C -3.722 -0.392 0.367 -3.812 1.089 0.163
C -2.582 -0.690 0.274 2.839 -1.387 0.241
C -1.173 -1.155 0.258 -0.976 3.088 -1.127
C -0.354 -0.142 -0.650 0.647 -0.318 3.095
C -0.418 1.289 -0.090 2.421 0.033 0.478
C 0.043 1.454 1.392 -0.878 0.672 -0.418
C 1.506 1.224 1.580 -0.118 -2.165 2.121
C 1.949 0.174 2.634 -2.213 -0.528 -1.677
O 2.335 1.820 0.981 1.384 1.467 -1.481
O -0.806 -0.022 -1.917 0.312 -0.386 -0.853
C -0.927 -1.247 -2.599 -2.109 -0.529 -0.990
O 0.973 -0.719 -0.516 -0.635 0.670 -0.496
C 1.927 -0.144 -1.397 -0.061 -0.883 -0.597
H -4.785 -0.108 0.426 1.386 -0.334 -0.088
H -0.769 -1.132 1.248 0.295 -0.216 0.418
H -1.098 -2.093 -0.187 0.147 -1.666 -0.422
H -1.405 1.634 -0.168 -1.328 0.502 -0.308
H 0.258 1.913 -0.714 -0.611 -0.275 0.260
H -0.555 0.778 2.014 0.170 0.376 0.142
H -0.105 2.529 1.731 -0.163 -1.285 -0.462
H 2.998 0.129 2.699 1.167 0.057 0.140
H 1.468 0.377 3.572 -0.091 0.079 0.539
H 1.544 -0.811 2.259 0.458 0.843 0.442
H -1.903 -1.753 -2.300 1.170 0.469 -0.339
H -0.112 -1.945 -2.482 0.398 0.061 0.352
H -1.011 -0.989 -3.666 0.032 -0.139 0.416
H 1.594 -0.250 -2.435 0.109 0.061 0.106
H 2.141 0.882 -1.198 -0.013 0.766 0.288
H 2.843 -0.707 -1.268 0.074 -0.123 0.056

# CC#CC(=O)/C=C\[C@H](O)c1ccc(F)cc1

Energy above the relaxed shape: 0.470 eV

27
positions, forces
C -1.081 1.843 -5.913 0.022 0.064 -0.004
C -1.117 1.380 -4.533 0.002 -0.018 0.019
C -1.167 0.977 -3.395 -0.340 -0.587 0.496
C -1.282 0.436 -2.000 5.968 8.250 -2.707
O -1.928 -0.440 -1.715 -4.981 -6.782 2.214
C -0.403 1.266 -1.058 -0.620 -0.985 0.168
C -0.059 0.805 0.154 0.090 0.191 -0.105
C -0.442 -0.547 0.726 0.041 0.056 0.012
O -1.812 -0.578 1.067 -0.096 -0.039 -0.068
C 0.382 -0.860 1.949 -0.017 -0.010 0.006
C -0.186 -0.892 3.218 0.026 -0.001 -0.025
C 0.600 -1.153 4.337 -0.029 0.012 0.021
C 1.951 -1.379 4.161 0.016 -0.005 0.037
F 2.715 -1.631 5.239 -0.010 0.002 -0.025
C 2.547 -1.358 2.913 0.035 -0.008 0.006
C 1.749 -1.096 1.808 0.000 -0.014 -0.032
H -1.930 2.497 -6.107 0.010 -0.004 -0.009
H -0.167 2.397 -6.114 -0.002 -0.001 -0.010
H -1.137 1.000 -6.598 0.003 -0.002 0.000
H -0.059 2.239 -1.382 -0.130 -0.062 -0.191
H 0.544 1.446 0.787 0.034 -0.025 0.026
H -0.236 -1.307 -0.036 0.012 -0.029 0.015
H -2.274 -0.586 0.219 -0.008 -0.012 0.152
H -1.246 -0.719 3.325 -0.010 -0.002 0.006
H 0.178 -1.182 5.331 0.008 -0.005 -0.011
H 3.606 -1.550 2.819 -0.024 0.008 0.001
H 2.196 -1.083 0.822 0.002 0.008 0.004